Geometry (calculated, gas phase, Å, at the energy minimum):

C[Si](C)(C)c1cc(Cl)n[nH]1, C6H11ClN2Si:

Rotational constants (GHz): 2.144, 0.466, 0.435

21
C6H11ClN2Si
H -0.1510 -1.7029 -2.0744
C 0.0571 -1.9464 1.1816
C 2.1112 2.3896 -0.5156
H 2.2704 -0.1305 1.1684
H -1.8155 -1.9767 -1.5497
Cl 2.7879 3.8391 -1.1187
N 1.9636 0.6003 0.5528
H -1.3550 -0.4299 -2.2597
C -1.0171 -1.2351 -1.6061
H -1.8571 0.6203 1.8455
C -2.0886 0.2241 0.8567
H 0.3064 -1.5805 2.1792
C 0.8365 1.8745 -0.7989
H 0.0863 2.3088 -1.4348
H -2.4430 1.0515 0.2408
H -2.9067 -0.4905 0.9598
Si -0.5970 -0.5826 0.0867
H -0.6992 -2.7234 1.3025
H 0.9433 -2.4191 0.7553
C 0.7628 0.6905 -0.0796
N 2.8045 1.6188 0.3081

Cc1cc(-c2cccs2)[nH]n1, C8H8N2S:

Rotational constants (GHz): 3.015, 0.537, 0.465

19
C8H8N2S
C 0.5809 3.0642 -2.0642
C -0.8119 -1.1172 -0.2086
H 2.2872 1.6324 0.4191
H -1.2467 -1.2725 -1.1804
C 1.5373 1.8877 -0.3149
C -1.5573 -3.2832 1.0510
N 0.3136 -0.2979 1.4703
H 0.4056 3.7871 -2.8423
C 0.4002 1.1463 -0.5162
H -2.6279 -3.1837 0.8771
H -1.4015 -3.6743 2.0527
S -0.5470 1.8070 -1.7907
H 0.8243 0.3026 2.0899
H -1.1689 -4.0033 0.3320
C -0.0376 -0.0447 0.1867
N -0.1825 -1.4601 1.9363
C -0.8677 -1.9688 0.9163
H 2.4615 3.6877 -1.2111
C 1.6384 2.9908 -1.2031

Cc1cc(-c2cccs2)n[nH]1, C8H8N2S:

Rotational constants (GHz): 3.165, 0.536, 0.460

19
C8H8N2S
N 2.2363 -0.0324 0.6645
H -4.0517 -1.2432 -1.6606
H -2.4275 0.5071 -0.5540
C -2.4067 -2.6411 -1.6515
N 1.4267 -0.9492 0.1023
C -0.8830 -0.9995 -0.6153
S -0.7694 -2.6307 -1.1510
C 0.2614 -0.3215 -0.0305
H 1.6631 3.1568 1.5917
H -2.8304 -3.5284 -2.0902
C 1.6302 1.1563 0.8965
H 3.1844 -0.2857 0.8696
H 2.6983 2.0688 2.5127
C -2.1426 -0.4989 -0.8225
H -0.4408 1.7495 0.4797
C -3.0197 -1.4430 -1.4187
C 2.3402 2.3108 1.5124
C 0.3363 1.0068 0.4545
H 3.1951 2.6173 0.9104

Cc1cc([Si](C)(C)C)n[nH]1, C7H14N2Si:

Rotational constants (GHz): 2.209, 0.639, 0.589

24
C7H14N2Si
H 2.5404 -2.3293 -0.5028
Si -0.2824 1.3365 0.7065
H 0.7783 3.5506 1.0330
C 0.3102 -0.2570 -0.0653
C -1.8227 1.8749 -0.2034
C 0.5261 -2.1997 -1.1481
H -1.6161 2.0454 -1.2606
H -2.2156 2.8028 0.2152
H -1.0331 1.9625 2.9833
H 1.2887 2.8230 -0.4945
H 1.9793 2.2524 1.0221
H -1.4560 0.2872 2.6205
N 1.6662 -1.8370 -0.5137
H 0.2041 0.7034 3.0444
C 0.4173 -3.4533 -1.9449
H 1.1387 -3.4699 -2.7615
N 1.5669 -0.6680 0.1465
C -0.6808 1.0460 2.5071
C -0.3774 -1.1967 -0.8774
H -0.5780 -3.5285 -2.3742
H 0.5851 -4.3347 -1.3264
H -2.6090 1.1217 -0.1320
H -1.3949 -1.1463 -1.2256
C 1.0647 2.6141 0.5520